A distorted molecule: calculated positions (Å) and forces (kcal/mol/Å, ±0.2); atoms in the order of the SMILES, hydrogens last

CC(=O)COc1ccccc1:

Energy above the relaxed shape: 15.6 kcal/mol

C1: at (-1.241, 2.037, -1.166); force (26.1, 29.7, 1.7)
C2: at (-1.336, 2.020, 0.349); force (15.6, 60.3, -3.1)
O3: at (-1.150, 3.063, 1.000); force (-9.4, -50.1, -17.4)
C4: at (-1.710, 0.717, 0.994); force (-70.6, 55.3, 12.3)
O5: at (-1.518, -0.379, 0.268); force (61.1, -74.6, -40.7)
C6: at (-0.167, -0.821, 0.198); force (-32.2, 17.5, -14.4)
C7: at (0.106, -1.942, -0.571); force (-90.1, -14.6, -8.1)
C8: at (1.353, -2.412, -0.673); force (46.2, -50.0, -35.4)
C9: at (2.433, -1.749, -0.099); force (33.8, -22.1, 3.4)
C10: at (2.182, -0.631, 0.653); force (7.9, 10.3, -11.1)
C11: at (0.888, -0.125, 0.724); force (-2.5, 43.0, 49.2)
H12: at (-2.142, 1.669, -1.618); force (-9.4, -5.4, -5.8)
H13: at (-1.007, 3.090, -1.520); force (-10.1, -30.0, 12.6)
H14: at (-0.403, 1.394, -1.468); force (-7.0, 0.7, -0.3)
H15: at (-2.843, 0.774, 1.066); force (25.3, 4.5, 6.8)
H16: at (-1.312, 0.690, 1.965); force (12.2, -2.9, 34.1)
H17: at (-0.778, -2.490, -1.038); force (31.5, 18.9, 15.0)
H18: at (1.506, -3.344, -1.283); force (0.0, 25.4, 17.3)
H19: at (3.481, -2.142, -0.187); force (-29.9, 9.4, 0.5)
H20: at (3.010, -0.090, 1.084); force (-2.3, 2.0, 4.0)
H21: at (0.729, 0.810, 1.341); force (3.8, -27.2, -20.5)